Calculated bond dissociation enthalpy by substituent (isolated molecules, 298.15 K, from a machine-learned potential, ±2 kJ/mol)

substituent: molecule | product | bond dissociation enthalpy (kJ/mol)
- methylthio: CSc1ccc(CO)s1 | CSc1c[c]c(CO)s1 + [H] | 481.5
- cyclopropyl: OCc1ccc(C2CC2)s1 | OCc1[c]cc(C2CC2)s1 + [H] | 481.7
- aminomethyl: NCc1ccc(CO)s1 | NCc1c[c]c(CO)s1 + [H] | 481.7
- 4-methoxyphenyl: COc1ccc(-c2ccc(CO)s2)cc1 | COc1ccc(-c2c[c]c(CO)s2)cc1 + [H] | 482.2
- bromo: OCc1ccc(Br)s1 | OCc1[c]cc(Br)s1 + [H] | 482.2
- hydroxymethyl: OCc1ccc(CO)s1 | OCc1[c]cc(CO)s1 + [H] | 482.9
- ethynyl: C#Cc1ccc(CO)s1 | C#Cc1c[c]c(CO)s1 + [H] | 483.9
- methylsulfonyl: CS(=O)(=O)c1ccc(CO)s1 | CS(=O)(=O)c1c[c]c(CO)s1 + [H] | 484.5

- isopropyl: CC(=O)COC(=O)NCC(C)C | [CH2]C(C)=O + CC(C)CNC([O])=O | 344.6
- acetyl: CC(=O)CNC(=O)OCC(C)=O | CC(=O)CNC([O])=O + [CH2]C(C)=O | 344.8
- ethyl: CCCNC(=O)OCC(C)=O | CCCNC([O])=O + [CH2]C(C)=O | 345.3
- carboxy: CC(=O)COC(=O)NCC(=O)O | [CH2]C(C)=O + [O]C(=O)NCC(=O)O | 346.8
- methoxy: COCNC(=O)OCC(C)=O | COCNC([O])=O + [CH2]C(C)=O | 348.7
- mercapto: CC(=O)COC(=O)NCS | [CH2]C(C)=O + [O]C(=O)NCS | 349.2
- methylthio: CSCNC(=O)OCC(C)=O | CSCNC([O])=O + [CH2]C(C)=O | 350.9
- nitro: CC(=O)COC(=O)NC[N+](=O)[O-] | [CH2]C(C)=O + [O]C(=O)NC[N+](=O)[O-] | 355.6